# Effects of one substituent (computed, isolated molecules, 298.15 K, machine-learned potential, ±0.5 kcal/mol)

## Deprotonation enthalpy

| substituent | molecule | product | deprotonation enthalpy (kcal/mol) |
| --- | --- | --- | --- |
| 4-cyanophenyl | CS(=O)COC(=O)OCc1ccc(C#N)cc1 | CS(=O)[CH-]OC(=O)OCc1ccc(C#N)cc1 | 359.0 |
| hydroxymethyl | CS(=O)COC(=O)OCCO | CS(=O)[CH-]OC(=O)OCCO | 360.2 |
| methoxycarbonyl | COC(=O)COC(=O)OCS(C)=O | COC(=O)COC(=O)O[CH-]S(C)=O | 360.4 |
| acetoxy | CC(=O)OCOC(=O)OCS(C)=O | CC(=O)OCOC(=O)O[CH-]S(C)=O | 360.5 |
| trimethylsilyl | CS(=O)COC(=O)OC[Si](C)(C)C | CS(=O)[CH-]OC(=O)OC[Si](C)(C)C | 364.9 |
| acetamido | CC(=O)NCOC(=O)OCS(C)=O | CC(=O)NCOC(=O)O[CH-]S(C)=O | 365.8 |
| isopropyl | CC(C)COC(=O)OCS(C)=O | CC(C)COC(=O)O[CH-]S(C)=O | 367.5 |
| H | COC(=O)OCS(C)=O | COC(=O)O[CH-]S(C)=O | 367.6 |
| methyl | CCOC(=O)OCS(C)=O | CCOC(=O)O[CH-]S(C)=O | 367.7 |

## Proton affinity

| substituent | molecule | product | proton affinity (kcal/mol) |
| --- | --- | --- | --- |
| nitro | CS(=O)(=O)c1cc([N+](=O)[O-])n[nH]1 | CS(=O)(=O)c1cc([N+](=O)[O-])[nH+][nH]1 | 191.7 |
| cyano | CS(=O)(=O)c1cc(C#N)n[nH]1 | CS(=O)(=O)c1cc(C#N)[nH+][nH]1 | 192.0 |
| trifluoromethyl | CS(=O)(=O)c1cc(C(F)(F)F)n[nH]1 | CS(=O)(=O)c1cc(C(F)(F)F)[nH+][nH]1 | 195.8 |
| bromo | CS(=O)(=O)c1cc(Br)n[nH]1 | CS(=O)(=O)c1cc(Br)[nH+][nH]1 | 202.3 |
| carboxy | CS(=O)(=O)c1cc(C(=O)O)n[nH]1 | CS(=O)(=O)c1cc(C(=O)O)[nH+][nH]1 | 203.1 |
| H | CS(=O)(=O)c1ccn[nH]1 | CS(=O)(=O)c1cc[nH+][nH]1 | 205.4 |
| ethynyl | C#Cc1cc(S(C)(=O)=O)[nH]n1 | C#Cc1cc(S(C)(=O)=O)[nH][nH+]1 | 205.7 |
| methoxy | COc1cc(S(C)(=O)=O)[nH]n1 | COc1cc(S(C)(=O)=O)[nH][nH+]1 | 209.7 |
| isopropenyl | C=C(C)c1cc(S(C)(=O)=O)[nH]n1 | C=C(C)c1cc(S(C)(=O)=O)[nH][nH+]1 | 210.8 |
| 2-thienyl | CS(=O)(=O)c1cc(-c2cccs2)n[nH]1 | CS(=O)(=O)c1cc(-c2cccs2)[nH+][nH]1 | 210.9 |
| acetoxy | CC(=O)Oc1cc(S(C)(=O)=O)[nH]n1 | CC(=O)Oc1cc(S(C)(=O)=O)[nH][nH+]1 | 211.0 |
| amino | CS(=O)(=O)c1cc(N)n[nH]1 | CS(=O)(=O)c1cc(N)[nH+][nH]1 | 212.2 |
| cyclopropyl | CS(=O)(=O)c1cc(C2CC2)n[nH]1 | CS(=O)(=O)c1cc(C2CC2)[nH+][nH]1 | 212.5 |
| tert-butyl | CC(C)(C)c1cc(S(C)(=O)=O)[nH]n1 | CC(C)(C)c1cc(S(C)(=O)=O)[nH][nH+]1 | 213.5 |
| 4-methoxyphenyl | COc1ccc(-c2cc(S(C)(=O)=O)[nH]n2)cc1 | COc1ccc(-c2cc(S(C)(=O)=O)[nH][nH+]2)cc1 | 215.0 |
| dimethylamino | CN(C)c1cc(S(C)(=O)=O)[nH]n1 | CN(C)c1cc(S(C)(=O)=O)[nH][nH+]1 | 217.9 |

| substituent | molecule | product | proton affinity (kcal/mol) |
| --- | --- | --- | --- |
| nitro | NC(=O)c1cnc([N+](=O)[O-])nc1 | NC(=O)c1cnc([N+](=O)[O-])[nH+]c1 | 199.7 |
| fluoro | NC(=O)c1cnc(F)nc1 | NC(=O)c1cnc(F)[nH+]c1 | 201.9 |
| bromo | NC(=O)c1cnc(Br)nc1 | NC(=O)c1cnc(Br)[nH+]c1 | 207.9 |
| methylsulfonyl | CS(=O)(=O)c1ncc(C(N)=O)cn1 | CS(=O)(=O)c1ncc(C(N)=O)c[nH+]1 | 209.0 |
| carboxy | NC(=O)c1cnc(C(=O)O)nc1 | NC(=O)c1cnc(C(=O)O)[nH+]c1 | 211.4 |
| formyl | NC(=O)c1cnc(C=O)nc1 | NC(=O)c1cnc(C=O)[nH+]c1 | 211.7 |
| hydroxy | NC(=O)c1cnc(O)nc1 | NC(=O)c1cnc(O)[nH+]c1 | 212.4 |
| methyl | Cc1ncc(C(N)=O)cn1 | Cc1ncc(C(N)=O)c[nH+]1 | 215.9 |
| acetoxy | CC(=O)Oc1ncc(C(N)=O)cn1 | CC(=O)Oc1ncc(C(N)=O)c[nH+]1 | 216.3 |
| acetyl | CC(=O)c1ncc(C(N)=O)cn1 | CC(=O)c1ncc(C(N)=O)c[nH+]1 | 217.2 |
| ethyl | CCc1ncc(C(N)=O)cn1 | CCc1ncc(C(N)=O)c[nH+]1 | 217.3 |
| methoxycarbonyl | COC(=O)c1ncc(C(N)=O)cn1 | COC(=O)c1ncc(C(N)=O)c[nH+]1 | 217.3 |
| cyclopropyl | NC(=O)c1cnc(C2CC2)nc1 | NC(=O)c1cnc(C2CC2)[nH+]c1 | 217.8 |
| carbamoyl | NC(=O)c1cnc(C(N)=O)nc1 | NC(=O)c1cnc(C(N)=O)[nH+]c1 | 218.4 |
| phenyl | NC(=O)c1cnc(-c2ccccc2)nc1 | NC(=O)c1cnc(-c2ccccc2)[nH+]c1 | 218.7 |
| tert-butyl | CC(C)(C)c1ncc(C(N)=O)cn1 | CC(C)(C)c1ncc(C(N)=O)c[nH+]1 | 220.5 |
| benzyl | NC(=O)c1cnc(Cc2ccccc2)nc1 | NC(=O)c1cnc(Cc2ccccc2)[nH+]c1 | 222.3 |
| dimethylamino | CN(C)c1ncc(C(N)=O)cn1 | CN(C)c1ncc(C(N)=O)c[nH+]1 | 223.4 |
| acetamido | CC(=O)Nc1ncc(C(N)=O)cn1 | CC(=O)Nc1ncc(C(N)=O)c[nH+]1 | 224.4 |
| aminomethyl | NCc1ncc(C(N)=O)cn1 | NCc1ncc(C(N)=O)c[nH+]1 | 224.8 |